Isomers, calculated (gas phase, 298.15 K):

C14H18N2OS (±1.2 kJ/mol):

| isomer | ΔH relative to the lowest isomer listed (kJ/mol) |
| --- | --- |
| O=C(Nc1ccccn1)[C@H]1CS[C@@H]2CCC[C@H]2C1 | 0 |
| O=C(Nc1ccccn1)[C@H]1CS[C@H]2CCC[C@@H]2C1 | 2 |
| O=C(Nc1ccccn1)[C@H]1CS[C@@H]2CCC[C@@H]2C1 | 2 |
| O=C(Nc1ccccn1)[C@H]1CS[C@H]2CCC[C@H]2C1 | 3 |

C9H16N2OSSi (±3 kJ/mol):

| isomer | ΔH relative to the lowest isomer listed (kJ/mol) |
| --- | --- |
| CSc1nc([Si](C)(C)C)cnc1CO | 0 |
| CSc1cc(C)c([Si](C)(C)CO)nn1 | 103 |

C9H9F3O (±1 kJ/mol):

| isomer | ΔH relative to the lowest isomer listed (kJ/mol) |
| --- | --- |
| CC#C/C=C(\OC(F)(F)F)C1CC1 | 0 |
| CC#C/C=C(/OC(F)(F)F)C1CC1 | 3 |

C13H13N3O3S2 (±1.3 kJ/mol):

| isomer | ΔH relative to the lowest isomer listed (kJ/mol) |
| --- | --- |
| C#C[C@H]1SC[C@@](C#N)(S(=O)(=O)Nc2ccccn2)[C@@H]1CO | 0 |
| C#C[C@H]1SC[C@](C#N)(S(=O)(=O)Nc2ccccn2)[C@H]1CO | 7 |
| C#C[C@H]1SC[C@@](C#N)(S(=O)(=O)Nc2ccccn2)[C@H]1CO | 13 |
| C#C[C@H]1SC[C@](C#N)(S(=O)(=O)Nc2ccccn2)[C@@H]1CO | 16 |

C2H4F3P (±1.2 kJ/mol):

| isomer | ΔH relative to the lowest isomer listed (kJ/mol) |
| --- | --- |
| F[P@H]CC(F)F | 0 |
| FC(F)(F)CP | 35 |
| C[P@H]C(F)(F)F | 54 |

C12H28OSi2 (±1 kJ/mol):

| isomer | ΔH relative to the lowest isomer listed (kJ/mol) |
| --- | --- |
| C[Si](C)(C)[C@H]1C[C@H](CO)[C@@H]([Si](C)(C)C)C1 | 0 |
| C[Si](C)(C)[C@H]1C[C@@H](CO)[C@H]([Si](C)(C)C)C1 | 1 |
| C[Si](C)(C)[C@H]1C[C@H](CO)[C@H]([Si](C)(C)C)C1 | 9 |
| C[Si](C)(C)[C@H]1C[C@@H](CO)[C@@H]([Si](C)(C)C)C1 | 10 |

C6H11FOS (±1.7 kJ/mol):

| isomer | ΔH relative to the lowest isomer listed (kJ/mol) |
| --- | --- |
| CS[C@H]1CCC[C@H](F)O1 | 0 |
| CC(=O)CCSCCF | 20 |
| CC(C)CC(=S)OCF | 33 |
| CC(C)COC(=S)CF | 52 |

C8H8ClNO2 (±0.9 kJ/mol):

| isomer | ΔH relative to the lowest isomer listed (kJ/mol) |
| --- | --- |
| O=C1N[C@H](c2ccco2)[C@H]1CCl | 0 |
| O=C1N[C@H](c2ccco2)[C@@H]1CCl | 1 |